Isomers, calculated (gas phase, 298.15 K):

**C8H10N2O2 (±2 kJ/mol)**

isomer: ΔH relative to the lowest isomer listed (kJ/mol)
- CCc1cnc(OC(C)=O)cn1: 37
- COC(=O)c1cccnc1CN: 48
- CC(C)c1ncccc1[N+](=O)[O-]: 310
- CC(=O)Oc1ncccc1CN: 28
- CCc1cnc(C(=O)OC)cn1: 58
- CC(C)c1cnc(C(=O)O)cn1: 0
- CC(C)c1cccnc1[N+](=O)[O-]: 313
- CCc1cc(C)cc([N+](=O)[O-])n1: 287

**C4H4O4 (±0.8 kJ/mol)**

- O=C(O)/C=C\C(=O)O: 13
- O=C(O)/C=C/C(=O)O: 0

**C6H14N4O3S (±1 kJ/mol)**

- CS[C@@H]1NCN[C@@H]1/C(=N/O)[C@H](O)NO: 14
- CS[C@@H]1NCN[C@@H]1/C(=N\O)[C@H](O)NO: 0
- CS[C@@H]1NCN[C@@H]1/C(=N/O)[C@@H](O)NO: 20
- CS[C@@H]1NCN[C@@H]1/C(=N\O)[C@@H](O)NO: 6

**C3H5NO3S (±0.8 kJ/mol)**

- C[S@@](=O)/C=C\[N+](=O)[O-]: 10
- C[S@@](=O)/C=C/[N+](=O)[O-]: 0

**C7H8O3 (±1.9 kJ/mol)**

- C#CCOC(=O)[C@@H](O)C=C: 249
- C=C(/C=C/C(=O)O)C(C)=O: 51
- CC#C/C=C/[C@@H](O)C(=O)O: 166
- CC(=O)[C@@H]1C=C1CC(=O)O: 177
- C=CCC(=C=O)C(=O)OC: 124
- CC#CCC(=O)C(=O)CO: 219
- C#C[C@@H]1C[C@@H](OC)C(=O)O1: 226
- C=CC[C@@H]1CC(=O)OC1=O: 0
- CC(=O)OC1C=COC=C1: 89
- COC(=O)C=C=C[C@@H]1CO1: 279
- O=C(O)CC=C=C[C@@H]1CO1: 237
- O=C[C@@H]1CC[C@@H](C=O)C1=O: 70

**C14H22FN3O (±3 kJ/mol)**

- C#C[C@@H]1CC[C@@H](NC(=O)N[C@@H]2CCCN2)CC[C@H]1F: 0
- C=C[C@@]1(F)CC[C@@]2(C#N)[C@H](O)CCN[C@@H]2[C@H]1N(C)C: 2

**C16H17N5O (±1.3 kJ/mol)**

- Cc1nnnn1/C=N/OCCCc1ccc2ccccc2c1: 0
- Cc1nnnn1/C=N\OCCCc1ccc2ccccc2c1: 14

**C5H8FN5O3 (±3 kJ/mol)**

- NN(C(=O)[C@@H](O)F)c1nnc(CO)[nH]1: 0
- C[C@@H](CF)ONc1nnnn1C(=O)O: 168